## Bond strengths (computed, isolated molecules, 298.15 K, machine-learned potential, ±2 kJ/mol)

### CCCC(=O)N(C)CS

bond	radicals formed	bond dissociation enthalpy (kJ/mol)
C-C	methyl radical, [CH3] + [CH2]CC(=O)N(C)CS	375.6
C-C	ethyl radical, [CH2]C + [CH2]C(=O)N(C)CS	359.4
C-C	[CH2]CC + CN([C]=O)CS	363.4
C-N	CCC[C]=O + C[N]CS	383.3
C-N	CCCC(=O)[N]CS + methyl radical, [CH3]	374.4
C-N	CCCC(=O)[N]C + [CH2]S	356.1
C-S	[CH2]N(C)C(=O)CCC + sulfanyl radical, [SH]	291.2
C-H	[CH2]CCC(=O)N(C)CS + hydrogen atom, [H]	424.5
C-H	C[CH]CC(=O)N(C)CS + hydrogen atom, [H]	413.7
C-H	CC[CH]C(=O)N(C)CS + hydrogen atom, [H]	395.5
C-H	[CH2]N(CS)C(=O)CCC + hydrogen atom, [H]	390.0
C-H	CCCC(=O)N(C)[CH]S + hydrogen atom, [H]	388.5
S-H	CCCC(=O)N(C)C[S] + hydrogen atom, [H]	370.1

### CCCN(C)C(=O)CC

bond	radicals formed	bond dissociation enthalpy (kJ/mol)
C-C	methyl radical, [CH3] + [CH2]CN(C)C(=O)CC	378.4
C-C	ethyl radical, [CH2]C + [CH2]N(C)C(=O)CC	337.6
C-N	[CH2]CC + CCC(=O)[N]C	374.6
C-N	CCC[N]C(=O)CC + methyl radical, [CH3]	367.4
C-N	CCC[N]C + CC[C]=O	376.2
C-C	CCCN(C)[C]=O + ethyl radical, [CH2]C	354.4
C-C	[CH2]C(=O)N(C)CCC + methyl radical, [CH3]	363.2
C-H	[CH2]CCN(C)C(=O)CC + hydrogen atom, [H]	423.5
C-H	C[CH]CN(C)C(=O)CC + hydrogen atom, [H]	412.9
C-H	CC[CH]N(C)C(=O)CC + hydrogen atom, [H]	388.5
C-H	[CH2]N(CCC)C(=O)CC + hydrogen atom, [H]	382.5
C-H	C[CH]C(=O)N(C)CCC + hydrogen atom, [H]	394.2
C-H	[CH2]CC(=O)N(C)CCC + hydrogen atom, [H]	425.4

### CCCN(C)C(=O)CN

bond	radicals formed	bond dissociation enthalpy (kJ/mol)
C-C	methyl radical, [CH3] + [CH2]CN(C)C(=O)CN	378.3
C-C	ethyl radical, [CH2]C + [CH2]N(C)C(=O)CN	338.9
C-N	[CH2]CC + C[N]C(=O)CN	374.8
C-N	CCC[N]C(=O)CN + methyl radical, [CH3]	368.2
C-N	CCC[N]C + NC[C]=O	376.0
C-C	CCCN(C)[C]=O + [CH2]N	328.0
C-N	[CH2]C(=O)N(C)CCC + amino radical, [NH2]	347.6
C-H	[CH2]CCN(C)C(=O)CN + hydrogen atom, [H]	424.5
C-H	C[CH]CN(C)C(=O)CN + hydrogen atom, [H]	413.0
C-H	CC[CH]N(C)C(=O)CN + hydrogen atom, [H]	400.1
C-H	[CH2]N(CCC)C(=O)CN + hydrogen atom, [H]	383.6
C-H	CCCN(C)C(=O)[CH]N + hydrogen atom, [H]	339.6
N-H	CCCN(C)C(=O)C[NH] + hydrogen atom, [H]	416.6

### CCCN(C)C(=O)CS

bond	radicals formed	bond dissociation enthalpy (kJ/mol)
C-C	methyl radical, [CH3] + [CH2]CN(C)C(=O)CS	376.9
C-C	ethyl radical, [CH2]C + [CH2]N(C)C(=O)CS	341.5
C-N	[CH2]CC + C[N]C(=O)CS	375.7
C-N	CCC[N]C(=O)CS + methyl radical, [CH3]	369.5
C-N	CCC[N]C + O=[C]CS	379.2
C-C	CCCN(C)[C]=O + [CH2]S	326.9
C-S	[CH2]C(=O)N(C)CCC + sulfanyl radical, [SH]	296.3
C-H	[CH2]CCN(C)C(=O)CS + hydrogen atom, [H]	425.2
C-H	C[CH]CN(C)C(=O)CS + hydrogen atom, [H]	411.8
C-H	CC[CH]N(C)C(=O)CS + hydrogen atom, [H]	391.5
C-H	[CH2]N(CCC)C(=O)CS + hydrogen atom, [H]	385.6
C-H	CCCN(C)C(=O)[CH]S + hydrogen atom, [H]	354.0
S-H	CCCN(C)C(=O)C[S] + hydrogen atom, [H]	365.4

### CCN(C)C(=O)CBr

bond	radicals formed	bond dissociation enthalpy (kJ/mol)
C-C	methyl radical, [CH3] + [CH2]N(C)C(=O)CBr	345.3
C-N	ethyl radical, [CH2]C + C[N]C(=O)CBr	374.8
C-N	CC[N]C(=O)CBr + methyl radical, [CH3]	370.8
C-N	CC[N]C + O=[C]CBr	376.9
C-C	CCN(C)[C]=O + [CH2]Br	347.3
C-Br	[CH2]C(=O)N(C)CC + bromine atom, [Br]	274.4
C-H	[CH2]CN(C)C(=O)CBr + hydrogen atom, [H]	428.3
C-H	C[CH]N(C)C(=O)CBr + hydrogen atom, [H]	389.8
C-H	[CH2]N(CC)C(=O)CBr + hydrogen atom, [H]	386.7
C-H	CCN(C)C(=O)[CH]Br + hydrogen atom, [H]	399.4

### CCN(C)C(=O)CC#N

bond	radicals formed	bond dissociation enthalpy (kJ/mol)
C-C	methyl radical, [CH3] + [CH2]N(C)C(=O)CC#N	348.2
C-N	ethyl radical, [CH2]C + C[N]C(=O)CC#N	378.7
C-N	CC[N]C(=O)CC#N + methyl radical, [CH3]	375.6
C-N	CC[N]C + N#CC[C]=O	390.8
C-C	CCN(C)[C]=O + [CH2]C#N	321.5
C-C	[CH2]C(=O)N(C)CC + [C]#N	484.6
C-H	[CH2]CN(C)C(=O)CC#N + hydrogen atom, [H]	428.5
C-H	C[CH]N(C)C(=O)CC#N + hydrogen atom, [H]	391.5
C-H	[CH2]N(CC)C(=O)CC#N + hydrogen atom, [H]	389.1
C-H	CCN(C)C(=O)[CH]C#N + hydrogen atom, [H]	385.0

### CCN(C)C(=O)CC=O

bond	radicals formed	bond dissociation enthalpy (kJ/mol)
C-C	methyl radical, [CH3] + [CH2]N(C)C(=O)CC=O	345.6
C-N	ethyl radical, [CH2]C + C[N]C(=O)CC=O	378.9
C-N	CC[N]C(=O)CC=O + methyl radical, [CH3]	376.6
C-N	CC[N]C + O=[C]CC=O	384.6
C-C	CCN(C)[C]=O + [CH2]C=O	324.8
C-C	[CH2]C(=O)N(C)CC + formyl radical, [CH]=O	333.7
C-H	[CH2]CN(C)C(=O)CC=O + hydrogen atom, [H]	427.2
C-H	C[CH]N(C)C(=O)CC=O + hydrogen atom, [H]	393.6
C-H	[CH2]N(CC)C(=O)CC=O + hydrogen atom, [H]	386.4
C-H	CCN(C)C(=O)[CH]C=O + hydrogen atom, [H]	381.6
C-H	CCN(C)C(=O)C[C]=O + hydrogen atom, [H]	374.9

### CCN(C)C(=O)CCO

bond	radicals formed	bond dissociation enthalpy (kJ/mol)
C-C	methyl radical, [CH3] + [CH2]N(C)C(=O)CCO	343.1
C-N	ethyl radical, [CH2]C + C[N]C(=O)CCO	377.8
C-N	CC[N]C(=O)CCO + methyl radical, [CH3]	374.2
C-N	CC[N]C + O=[C]CCO	387.0
C-C	CCN(C)[C]=O + [CH2]CO	372.1
C-C	[CH2]C(=O)N(C)CC + [CH2]O	364.2
C-O	[CH2]CC(=O)N(C)CC + hydroxyl radical, [OH]	408.9
C-H	[CH2]CN(C)C(=O)CCO + hydrogen atom, [H]	427.7
C-H	C[CH]N(C)C(=O)CCO + hydrogen atom, [H]	388.1
C-H	[CH2]N(CC)C(=O)CCO + hydrogen atom, [H]	384.2
C-H	CCN(C)C(=O)[CH]CO + hydrogen atom, [H]	404.2
C-H	CCN(C)C(=O)C[CH]O + hydrogen atom, [H]	395.5
O-H	CCN(C)C(=O)CC[O] + hydrogen atom, [H]	452.1